**Computed tautomeric equilibria (isolated molecules, 298.15 K, ±0.4 to 0.8 kcal/mol)**

| tautomer A | tautomer B | ΔH (A to B) (kcal/mol) | ΔG (A to B) (kcal/mol) |
| --- | --- | --- | --- |
| COC(O)=CC(OC)(OC)C(=O)O | COC(=O)CC(OC)(OC)C(=O)O | -23.4 | -22.9 |
| COC(O)=CC(OC)OC | COC(=O)CC(OC)OC | -23.9 | -24.1 |
| C=C(O)C(C)(OC)OC | COC(C)(OC)C(C)=O | -9.2 | -10.1 |
| COC(C=C(O)O)(Cc1ccncc1)OC | COC(CC(=O)O)(Cc1ccncc1)OC | -19.5 | -19.1 |
| COC(C=C(O)O)(OC)C(C)C | COC(CC(=O)O)(OC)C(C)C | -17.6 | -16.8 |
| C=C(O)CC(OC)OC | COC(CC(C)=O)OC | -10.8 | -11.5 |
| COC(C=C(C)O)OC | COC(CC(C)=O)OC | -6.8 | -7.3 |
| COC(C=C(N)O)(OC)c1ccc([N+](=O)[O-])cc1 | COC(CC(N)=O)(OC)c1ccc([N+](=O)[O-])cc1 | -18.1 | -17.9 |
| COC(CC(=N)O)(OC)c1ccc([N+](=O)[O-])cc1 | COC(CC(N)=O)(OC)c1ccc([N+](=O)[O-])cc1 | -12.2 | -12.3 |
| COC(CC1CC1)(OC)C(=N)O | COC(CC1CC1)(OC)C(N)=O | -11.1 | -11.7 |
| COC(C=CO)(OC)C1CO1 | COC(CC=O)(OC)C1CO1 | -4.5 | -4.8 |
| COC(C=CO)(OC)S(C)=O | COC(CC=O)(OC)S(C)=O | -6.9 | -6.5 |
| COC(C=CO)OC | COC(CC=O)OC | -5.2 | -6.0 |
| COC(C=C(O)O)(CCC(=O)O)OC | COC(CCC(=O)O)(CC(=O)O)OC | -18.1 | -17.6 |
| COC(C=C(O)O)(CC=C(O)O)OC | COC(CCC(=O)O)(CC(=O)O)OC | -41.8 | -41.2 |
| COC(CC=C(O)O)(CC(=O)O)OC | COC(CCC(=O)O)(CC(=O)O)OC | -22.3 | -22.6 |